# Computed geometry and vibrations (isolated molecules, Å, at the energy minimum)

## NC(=O)[C@H]1CCC[C@H](/N=N/c2ccccc2)NCC1, C14H20N4O

39
C14H20N4O
H -2.7764 -0.1618 1.8661
C 4.6891 1.1747 0.8155
H -2.9224 -2.2306 0.6962
H 4.4962 1.7338 1.7203
C 0.1483 0.2189 1.0301
C 5.1069 -0.2926 -1.5077
H -0.5886 -1.1778 -0.9742
H -2.8535 0.2272 -1.0933
C -4.7072 -0.6112 -0.4643
N -0.5069 -1.0600 1.1400
H 0.3804 0.5746 2.0372
H -4.4515 -0.4374 -2.5114
C -0.6688 1.2617 0.2864
H 3.0092 -0.7768 -1.3894
H 5.2744 -0.8648 -2.4093
C -2.5313 -1.6959 -0.1717
C -2.0082 1.6229 0.9214
O -5.4796 -0.8779 0.4356
H -0.6590 -2.7033 -0.1339
H -0.8077 0.9321 -0.7449
H -3.9990 0.9549 1.3187
C 6.1656 0.3980 -0.9174
H -2.8075 -2.2755 -1.0583
H 7.1494 0.3595 -1.3631
C -1.0082 -1.6707 -0.0934
C -3.2329 -0.3289 -0.2288
H -2.4387 2.4284 0.3207
N 1.4222 0.0706 0.2895
H -0.0532 2.1615 0.2307
H -6.0390 -0.8739 -1.9850
C 3.6364 0.4907 0.2192
H 0.0962 -1.6994 1.6347
H 6.7753 1.6644 0.7048
C 3.8402 -0.2494 -0.9458
C 5.9563 1.1309 0.2441
N 2.3743 0.6058 0.8849
N -5.1072 -0.5717 -1.7672
C -3.0441 0.5041 1.0500
H -1.8295 2.0450 1.9129

Harmonic vibrations (cm^-1): 14, 22, 31, 38, 79, 94, 128, 155, 164, 183, 214, 226, 251, 286, 294, 312, 345, 398, 415, 421, 440, 459, 501, 526, 544, 572, 617, 628, 634, 655, 702, 712, 746, 778, 782, 818, 856, 859, 870, 891, 903, 923, 946, 989, 995, 1009, 1010, 1018, 1040, 1043, 1063, 1071, 1088, 1095, 1113, 1137, 1153, 1170, 1173, 1195, 1205, 1220, 1244, 1256, 1281, 1308, 1319, 1321, 1333, 1336, 1344, 1373, 1386, 1388, 1397, 1403, 1420, 1431, 1482, 1484, 1488, 1490, 1505, 1509, 1516, 1519, 1566, 1625, 1639, 1646, 1766, 3009, 3017, 3023, 3028, 3042, 3049, 3064, 3071, 3072, 3083, 3091, 3126, 3183, 3192, 3201, 3210, 3217, 3567, 3607, 3749
Zero-point energy: 876.8 kJ/mol
Entropy at 298.15 K (vibrations below 60 cm^-1 counted as 60): 569.0 J/(mol K)
Rotational constants (GHz): 1.188, 0.132, 0.126

## CC(C)[C@H]1CC[C@@H](S)C1, C8H16S

25
C8H16S
C -0.2816 -0.0810 -0.1131
H 1.4162 -2.1058 -2.0138
H 0.2466 -0.9543 1.8465
H -0.8198 1.0857 2.3739
H 1.0020 0.7640 -1.6356
H -2.3399 0.6962 1.5664
C 1.2849 -1.8570 0.1496
C 0.7032 -0.6674 0.9003
C -1.4833 1.3739 1.5602
H 2.5373 -0.9311 -1.3494
H -2.5915 1.1811 -0.9625
C -1.7172 1.8312 -0.8846
C -0.7820 1.3241 0.2078
H 2.3295 -2.9642 1.9815
H -1.2287 1.8546 -1.8579
C 1.5208 -1.3194 -1.2692
H -0.1753 -0.3589 -2.2874
H -1.8531 2.3780 1.7681
H 1.4986 0.0544 1.1092
H 0.0952 1.9806 0.2466
C 0.4903 -0.1813 -1.4448
H -2.0698 2.8379 -0.6607
H 0.5455 -2.6577 0.1164
H -1.1540 -0.7448 -0.1615
S 2.8260 -2.5391 0.8141

Harmonic vibrations (cm^-1): 42, 84, 106, 156, 214, 229, 243, 269, 303, 341, 374, 439, 452, 491, 594, 784, 802, 845, 881, 898, 930, 943, 962, 971, 986, 997, 1035, 1083, 1098, 1150, 1164, 1198, 1205, 1222, 1256, 1284, 1287, 1300, 1327, 1343, 1350, 1356, 1360, 1401, 1405, 1421, 1491, 1492, 1495, 1501, 1512, 1516, 1520, 2701, 2989, 3006, 3026, 3028, 3029, 3041, 3054, 3061, 3096, 3097, 3102, 3103, 3116, 3117, 3118
Zero-point energy: 590.9 kJ/mol
Entropy at 298.15 K (vibrations below 60 cm^-1 counted as 60): 422.8 J/(mol K)
Rotational constants (GHz): 2.992, 0.679, 0.579